**Computed bonds broken and formed (gas phase, 298.15 K, bond dissociation enthalpies in kcal/mol, ±0.6 kcal/mol)**

Fc1ccc(C=CC2CC2)cc1 + ammonia (N) → NC1CC1C=Cc1ccc(F)cc1 + hydrogen ([H][H])
Broken: C-H in Fc1ccc(C=CC2CC2)cc1 108.5, N-H in ammonia (N) 107.2
Formed: C-N in NC1CC1C=Cc1ccc(F)cc1 96.6, H-H in hydrogen ([H][H]) 104.1
ΔH = 215.7 - 200.7 = 15.0 kcal/mol

N#Cc1ccc(C=CC2CC2)cc1 + chloromethane (CCl) → Cc1ccc(C#N)cc1 + ClC=CC1CC1
Broken: C-C in N#Cc1ccc(C=CC2CC2)cc1 116.8, C-Cl in chloromethane (CCl) 83.6
Formed: C-C in Cc1ccc(C#N)cc1 104.2, C-Cl in ClC=CC1CC1 96.0
ΔH = 200.4 - 200.2 = 0.2 kcal/mol